# Effects of one substituent (calculated, gas phase, 298.15 K, machine-learned potential, ±2 kJ/mol)

## Bond dissociation enthalpy

{"substituent": "cyclopropyl", "molecule": "CC(=O)C1CCN(C2CC2)C1", "product": "CC(=O)C1[CH]N(C2CC2)CC1 + [H]", "bond_dissociation_enthalpy_kj_per_mol": 375}
{"substituent": "hydroxymethyl", "molecule": "CC(=O)C1CCN(CO)C1", "product": "CC(=O)C1[CH]N(CO)CC1 + [H]", "bond_dissociation_enthalpy_kj_per_mol": 382}
{"substituent": "ethyl", "molecule": "CCN1CCC(C(C)=O)C1", "product": "CCN1[CH]C(C(C)=O)CC1 + [H]", "bond_dissociation_enthalpy_kj_per_mol": 378}
{"substituent": "carbamoyl", "molecule": "CC(=O)C1CCN(C(N)=O)C1", "product": "CC(=O)C1[CH]N(C(N)=O)CC1 + [H]", "bond_dissociation_enthalpy_kj_per_mol": 381}
{"substituent": "formyl", "molecule": "CC(=O)C1CCN(C=O)C1", "product": "CC(=O)C1[CH]N(C=O)CC1 + [H]", "bond_dissociation_enthalpy_kj_per_mol": 377}
{"substituent": "dimethylamino", "molecule": "CC(=O)C1CCN(N(C)C)C1", "product": "CC(=O)C1[CH]N(N(C)C)CC1 + [H]", "bond_dissociation_enthalpy_kj_per_mol": 372}
{"substituent": "methoxycarbonyl", "molecule": "COC(=O)N1CCC(C(C)=O)C1", "product": "COC(=O)N1[CH]C(C(C)=O)CC1 + [H]", "bond_dissociation_enthalpy_kj_per_mol": 381}
{"substituent": "acetamido", "molecule": "CC(=O)NN1CCC(C(C)=O)C1", "product": "CC(=O)NN1[CH]C(C(C)=O)CC1 + [H]", "bond_dissociation_enthalpy_kj_per_mol": 389}
{"substituent": "tert-butyl", "molecule": "CC(=O)C1CCN(C(C)(C)C)C1", "product": "CC(=O)C1[CH]N(C(C)(C)C)CC1 + [H]", "bond_dissociation_enthalpy_kj_per_mol": 365}
{"substituent": "amino", "molecule": "CC(=O)C1CCN(N)C1", "product": "CC(=O)C1[CH]N(N)CC1 + [H]", "bond_dissociation_enthalpy_kj_per_mol": 378}
{"substituent": "methyl", "molecule": "CC(=O)C1CCN(C)C1", "product": "CC(=O)C1[CH]N(C)CC1 + [H]", "bond_dissociation_enthalpy_kj_per_mol": 374}
{"substituent": "isopropyl", "molecule": "CC(=O)C1CCN(C(C)C)C1", "product": "CC(=O)C1[CH]N(C(C)C)CC1 + [H]", "bond_dissociation_enthalpy_kj_per_mol": 373}
{"substituent": "hydroxy", "molecule": "CC(=O)C1CCN(O)C1", "product": "CC(=O)C1[CH]N(O)CC1 + [H]", "bond_dissociation_enthalpy_kj_per_mol": 393}
{"substituent": "acetoxy", "molecule": "CC(=O)ON1CCC(C(C)=O)C1", "product": "CC(=O)ON1[CH]C(C(C)=O)CC1 + [H]", "bond_dissociation_enthalpy_kj_per_mol": 387}
{"substituent": "methylthio", "molecule": "CSN1CCC(C(C)=O)C1", "product": "CSN1[CH]C(C(C)=O)CC1 + [H]", "bond_dissociation_enthalpy_kj_per_mol": 372}
{"substituent": "ethynyl", "molecule": "C#CN1CCC(C(C)=O)C1", "product": "C#CN1[CH]C(C(C)=O)CC1 + [H]", "bond_dissociation_enthalpy_kj_per_mol": 376}
{"substituent": "mercapto", "molecule": "CC(=O)C1CCN(S)C1", "product": "CC(=O)C1[CH]N(S)CC1 + [H]", "bond_dissociation_enthalpy_kj_per_mol": 379}
{"substituent": "aminomethyl", "molecule": "CC(=O)C1CCN(CN)C1", "product": "CC(=O)C1[CH]N(CN)CC1 + [H]", "bond_dissociation_enthalpy_kj_per_mol": 373}
{"substituent": "trifluoromethyl", "molecule": "CC(=O)C1CCN(C(F)(F)F)C1", "product": "CC(=O)C1[CH]N(C(F)(F)F)CC1 + [H]", "bond_dissociation_enthalpy_kj_per_mol": 391}
{"substituent": "cyano", "molecule": "CC(=O)C1CCN(C#N)C1", "product": "CC(=O)C1[CH]N(C#N)CC1 + [H]", "bond_dissociation_enthalpy_kj_per_mol": 382}

{"substituent": "fluoro", "molecule": "CS(=O)(=O)C1CCN(F)C1", "product": "CS(=O)(=O)[C]1CCN(F)C1 + [H]", "bond_dissociation_enthalpy_kj_per_mol": 412}
{"substituent": "mercapto", "molecule": "CS(=O)(=O)C1CCN(S)C1", "product": "CS(=O)(=O)[C]1CCN(S)C1 + [H]", "bond_dissociation_enthalpy_kj_per_mol": 410}
{"substituent": "methoxycarbonyl", "molecule": "COC(=O)N1CCC(S(C)(=O)=O)C1", "product": "COC(=O)N1CC[C](S(C)(=O)=O)C1 + [H]", "bond_dissociation_enthalpy_kj_per_mol": 413}
{"substituent": "amino", "molecule": "CS(=O)(=O)C1CCN(N)C1", "product": "CS(=O)(=O)[C]1CCN(N)C1 + [H]", "bond_dissociation_enthalpy_kj_per_mol": 409}
{"substituent": "carboxy", "molecule": "CS(=O)(=O)C1CCN(C(=O)O)C1", "product": "CS(=O)(=O)[C]1CCN(C(=O)O)C1 + [H]", "bond_dissociation_enthalpy_kj_per_mol": 412}
{"substituent": "ethyl", "molecule": "CCN1CCC(S(C)(=O)=O)C1", "product": "CCN1CC[C](S(C)(=O)=O)C1 + [H]", "bond_dissociation_enthalpy_kj_per_mol": 410}
{"substituent": "methyl", "molecule": "CN1CCC(S(C)(=O)=O)C1", "product": "CN1CC[C](S(C)(=O)=O)C1 + [H]", "bond_dissociation_enthalpy_kj_per_mol": 410}
{"substituent": "tert-butyl", "molecule": "CC(C)(C)N1CCC(S(C)(=O)=O)C1", "product": "CC(C)(C)N1CC[C](S(C)(=O)=O)C1 + [H]", "bond_dissociation_enthalpy_kj_per_mol": 409}
{"substituent": "benzyl", "molecule": "CS(=O)(=O)C1CCN(Cc2ccccc2)C1", "product": "CS(=O)(=O)[C]1CCN(Cc2ccccc2)C1 + [H]", "bond_dissociation_enthalpy_kj_per_mol": 411}
{"substituent": "acetyl", "molecule": "CC(=O)N1CCC(S(C)(=O)=O)C1", "product": "CC(=O)N1CC[C](S(C)(=O)=O)C1 + [H]", "bond_dissociation_enthalpy_kj_per_mol": 414}
{"substituent": "methylthio", "molecule": "CSN1CCC(S(C)(=O)=O)C1", "product": "CSN1CC[C](S(C)(=O)=O)C1 + [H]", "bond_dissociation_enthalpy_kj_per_mol": 409}
{"substituent": "hydroxymethyl", "molecule": "CS(=O)(=O)C1CCN(CO)C1", "product": "CS(=O)(=O)[C]1CCN(CO)C1 + [H]", "bond_dissociation_enthalpy_kj_per_mol": 409}
{"substituent": "isopropyl", "molecule": "CC(C)N1CCC(S(C)(=O)=O)C1", "product": "CC(C)N1CC[C](S(C)(=O)=O)C1 + [H]", "bond_dissociation_enthalpy_kj_per_mol": 409}
{"substituent": "chloro", "molecule": "CS(=O)(=O)C1CCN(Cl)C1", "product": "CS(=O)(=O)[C]1CCN(Cl)C1 + [H]", "bond_dissociation_enthalpy_kj_per_mol": 410}
{"substituent": "acetoxy", "molecule": "CC(=O)ON1CCC(S(C)(=O)=O)C1", "product": "CC(=O)ON1CC[C](S(C)(=O)=O)C1 + [H]", "bond_dissociation_enthalpy_kj_per_mol": 414}
{"substituent": "methylsulfonyl", "molecule": "CS(=O)(=O)C1CCN(S(C)(=O)=O)C1", "product": "CS(=O)(=O)[C]1CCN(S(C)(=O)=O)C1 + [H]", "bond_dissociation_enthalpy_kj_per_mol": 415}
{"substituent": "cyclopropyl", "molecule": "CS(=O)(=O)C1CCN(C2CC2)C1", "product": "CS(=O)(=O)[C]1CCN(C2CC2)C1 + [H]", "bond_dissociation_enthalpy_kj_per_mol": 410}
{"substituent": "ethynyl", "molecule": "C#CN1CCC(S(C)(=O)=O)C1", "product": "C#CN1CC[C](S(C)(=O)=O)C1 + [H]", "bond_dissociation_enthalpy_kj_per_mol": 409}
{"substituent": "methoxy", "molecule": "CON1CCC(S(C)(=O)=O)C1", "product": "CON1CC[C](S(C)(=O)=O)C1 + [H]", "bond_dissociation_enthalpy_kj_per_mol": 410}
{"substituent": "carbamoyl", "molecule": "CS(=O)(=O)C1CCN(C(N)=O)C1", "product": "CS(=O)(=O)[C]1CCN(C(N)=O)C1 + [H]", "bond_dissociation_enthalpy_kj_per_mol": 413}

## Proton affinity

{"substituent": "methyl", "molecule": "CCCC(C)CN", "product": "CCCC(C)C[NH3+]", "proton_affinity_kj_per_mol": 929}
{"substituent": "allyl", "molecule": "C=CCC(CN)CCC", "product": "C=CCC(C[NH3+])CCC", "proton_affinity_kj_per_mol": 949}
{"substituent": "methylthio", "molecule": "CCCC(CN)SC", "product": "CCCC(C[NH3+])SC", "proton_affinity_kj_per_mol": 941}
{"substituent": "carbamoyl", "molecule": "CCCC(CN)C(N)=O", "product": "CCCC(C[NH3+])C(N)=O", "proton_affinity_kj_per_mol": 968}
{"substituent": "H", "molecule": "CCCCCN", "product": "CCCCC[NH3+]", "proton_affinity_kj_per_mol": 924}
{"substituent": "hydroxy", "molecule": "CCCC(O)CN", "product": "CCCC(O)C[NH3+]", "proton_affinity_kj_per_mol": 931}
{"substituent": "4-(trifluoromethyl)phenyl", "molecule": "CCCC(CN)c1ccc(C(F)(F)F)cc1", "product": "CCCC(C[NH3+])c1ccc(C(F)(F)F)cc1", "proton_affinity_kj_per_mol": 923}
{"substituent": "hydroxymethyl", "molecule": "CCCC(CN)CO", "product": "CCCC(C[NH3+])CO", "proton_affinity_kj_per_mol": 959}